**Acidities, calculated (gas phase, 298.15 K, ±2 kJ/mol)**

CC#CCC(O)(O)C1CO1:

{"ion_formed": "CC#CCC([O-])(O)C1CO1", "atom": "O", "deprotonation_enthalpy_kj_per_mol": 1498}

O=P(O)(O)OCCc1ccccc1:

{"ion_formed": "O=P([O-])(O)OCCc1ccccc1", "atom": "O", "deprotonation_enthalpy_kj_per_mol": 1374}